**Conformers, calculated (gas phase, atoms numbered as in the SMILES, hydrogens last, ±0.4 kJ/mol)**

C#C[C@@H]1CC[C@H](C(F)F)C[C@@H]1CN:

| conformer | shape | relative energy (kJ/mol) |
| --- | --- | --- |
| 1 | C5-C6-C7-F8 60°; C10-C11-C12-N13 -179°; C11-C12-N13-H27 -163°; C2 on C3 axial; C7 on C6 equatorial; C12 on C11 equatorial | 0.00 |
| 2 | C5-C6-C7-F8 60°; C10-C11-C12-N13 179°; C11-C12-N13-H27 66°; C2 on C3 axial; C7 on C6 equatorial; C12 on C11 equatorial | 2.15 |
| 3 | C5-C6-C7-F8 59°; C10-C11-C12-N13 64°; C11-C12-N13-H27 -171°; C2 on C3 axial; C7 on C6 equatorial; C12 on C11 equatorial | 3.33 |
| 4 | C5-C6-C7-F8 60°; C10-C11-C12-N13 65°; C11-C12-N13-H27 55°; C2 on C3 axial; C7 on C6 equatorial; C12 on C11 equatorial | 4.37 |
| 5 | C5-C6-C7-F8 -59°; C10-C11-C12-N13 65°; C11-C12-N13-H27 54°; C2 on C3 axial; C7 on C6 equatorial; C12 on C11 equatorial | 7.01 |

Oc1cc2ccccc2cn1:

| conformer | shape | relative energy (kJ/mol) |
| --- | --- | --- |
| 1 | H12-O1-C2-C3 180° | 0.00 |
| 2 | H12-O1-C2-C3 0° | 18.69 |

C/C=C/C=C/CC(C)=O:

| conformer | shape | relative energy (kJ/mol) |
| --- | --- | --- |
| 1 | C2-C3-C4-C5 179°; C4-C5-C6-C7 -114°; C5-C6-C7-C8 82° | 0.00 |
| 2 | C2-C3-C4-C5 179°; C4-C5-C6-C7 129°; C5-C6-C7-C8 -165° | 1.03 |
| 3 | C2-C3-C4-C5 179°; C4-C5-C6-C7 -108°; C5-C6-C7-C8 -67° | 2.92 |
| 4 | C2-C3-C4-C5 -180°; C4-C5-C6-C7 -20°; C5-C6-C7-C8 -79° | 4.28 |
| 5 | C2-C3-C4-C5 -36°; C4-C5-C6-C7 -114°; C5-C6-C7-C8 80° | 12.41 |

C/C=C/C=C\CC(C)=O:

| conformer | shape | relative energy (kJ/mol) |
| --- | --- | --- |
| 1 | C2-C3-C4-C5 -180°; C4-C5-C6-C7 -106°; C5-C6-C7-C8 80° | 0.00 |
| 2 | C2-C3-C4-C5 179°; C4-C5-C6-C7 76°; C5-C6-C7-C8 64° | 0.86 |
| 3 | C2-C3-C4-C5 180°; C4-C5-C6-C7 154°; C5-C6-C7-C8 -168° | 2.38 |
| 4 | C2-C3-C4-C5 -39°; C4-C5-C6-C7 101°; C5-C6-C7-C8 70° | 10.34 |
| 5 | C2-C3-C4-C5 -47°; C4-C5-C6-C7 -124°; C5-C6-C7-C8 86° | 14.51 |

C/C=C\C=C/CC(C)=O:

| conformer | shape | relative energy (kJ/mol) |
| --- | --- | --- |
| 1 | C2-C3-C4-C5 178°; C4-C5-C6-C7 -104°; C5-C6-C7-C8 83° | 0.00 |
| 2 | C2-C3-C4-C5 -179°; C4-C5-C6-C7 -106°; C5-C6-C7-C8 80° | 0.10 |
| 3 | C2-C3-C4-C5 -178°; C4-C5-C6-C7 -79°; C5-C6-C7-C8 -65° | 1.64 |
| 4 | C2-C3-C4-C5 -178°; C4-C5-C6-C7 -77°; C5-C6-C7-C8 -63° | 1.64 |
| 5 | C2-C3-C4-C5 179°; C4-C5-C6-C7 -161°; C5-C6-C7-C8 171° | 2.09 |

O/N=C/Oc1nnn[nH]1:

| conformer | shape | relative energy (kJ/mol) |
| --- | --- | --- |
| 1 | H10-O1-N2-C3 -179°; N2-C3-O4-C5 0°; C3-O4-C5-N6 180°; hydrogen bond N9-H···N2 2.13 Å | 0.00 |
| 2 | H10-O1-N2-C3 180°; N2-C3-O4-C5 179°; C3-O4-C5-N6 0° | 2.72 |